Conformers, calculated (gas phase, atoms numbered as in the SMILES, hydrogens last, ±0.4 kJ/mol)

**CS(=O)(=O)CN(C=O)CS(C)(=O)=O**

conformer: shape, relative energy (kJ/mol)
1: C1-S2-C5-N6 -119°; S2-C5-N6-C7 -62°; C5-N6-C7-O8 175°; C5-N6-C9-S10 -77°; N6-C9-S10-C11 -59°, 0.0
2: C1-S2-C5-N6 174°; S2-C5-N6-C7 91°; C5-N6-C7-O8 179°; C5-N6-C9-S10 -83°; N6-C9-S10-C11 -69°, 1.0
3: C1-S2-C5-N6 -62°; S2-C5-N6-C7 119°; C5-N6-C7-O8 174°; C5-N6-C9-S10 113°; N6-C9-S10-C11 103°, 9.7
4: C1-S2-C5-N6 -176°; S2-C5-N6-C7 102°; C5-N6-C7-O8 5°; C5-N6-C9-S10 -80°; N6-C9-S10-C11 -64°, 12.1

**N#C[C@@H]1CC[C@@H](CO)C1=O**

1: C5-C6-C7-O8 -175°; C6-C7-O8-H19 -56°; hydrogen bond O8-H···O10 2.15 Å, 0.0
2: C5-C6-C7-O8 55°; C6-C7-O8-H19 161°, 1.9
3: C5-C6-C7-O8 53°; C6-C7-O8-H19 170°, 4.0
4: C5-C6-C7-O8 -178°; C6-C7-O8-H19 -50°; hydrogen bond O8-H···O10 2.10 Å, 4.9
5: C5-C6-C7-O8 -63°; C6-C7-O8-H19 -176°, 6.3

**N#C[C@@H]1CC[C@H](CO)C1=O**

1: C5-C6-C7-O8 175°; C6-C7-O8-H19 57°; hydrogen bond O8-H···O10 2.16 Å, 0.0
2: C5-C6-C7-O8 64°; C6-C7-O8-H19 180°, 6.0
3: C5-C6-C7-O8 -53°; C6-C7-O8-H19 -159°, 6.3
4: C5-C6-C7-O8 66°; C6-C7-O8-H19 -180°, 7.8

**FC[C@@H]1CC[C@@H]1Cl**

1: F1-C2-C3-C4 -71°, 0.0
2: F1-C2-C3-C4 -180°, 5.0
3: F1-C2-C3-C4 33°, 12.1

**O=CC1([C@@H](O)[C@@H]2CCC[C@@H]([N+](=O)[O-])C2)CC1**

1: O1-C2-C3-C4 179°; C2-C3-C4-O5 -64°; C3-C4-O5-H19 -49°; C3-C4-C6-C7 178°; C9-C10-N11-O12 136°; C4 on C6 equatorial; N11 on C10 axial, 0.0
2: O1-C2-C3-C4 11°; C2-C3-C4-O5 -61°; C3-C4-O5-H19 58°; C3-C4-C6-C7 -174°; C9-C10-N11-O12 101°; hydrogen bond O5-H···O1 2.15 Å, 12.6
3: O1-C2-C3-C4 9°; C2-C3-C4-O5 -46°; C3-C4-O5-H19 47°; C3-C4-C6-C7 -62°; C9-C10-N11-O12 -92°; hydrogen bond O5-H···O1 2.00 Å, 13.7
4: O1-C2-C3-C4 179°; C2-C3-C4-O5 -64°; C3-C4-O5-H19 -49°; C3-C4-C6-C7 -180°; C9-C10-N11-O12 93°, 19.9
5: O1-C2-C3-C4 -166°; C2-C3-C4-O5 -49°; C3-C4-O5-H19 -59°; C3-C4-C6-C7 -63°; C9-C10-N11-O12 88°, 20.6

**O=CC1([C@@H](O)[C@@H]2CCC[C@H]([N+](=O)[O-])C2)CC1**

1: O1-C2-C3-C4 6°; C2-C3-C4-O5 -62°; C3-C4-O5-H19 60°; C3-C4-C6-C7 174°; C9-C10-N11-O12 -66°; C4 on C6 equatorial; N11 on C10 equatorial; hydrogen bond O5-H···O1 2.22 Å, 0.0
2: O1-C2-C3-C4 -168°; C2-C3-C4-O5 -48°; C3-C4-O5-H19 -61°; C3-C4-C6-C7 -62°; C9-C10-N11-O12 -57°; C4 on C6 equatorial; N11 on C10 equatorial, 13.5
3: O1-C2-C3-C4 -171°; C2-C3-C4-O5 -64°; C3-C4-O5-H19 -176°; C3-C4-C6-C7 178°; C9-C10-N11-O12 -68°; C4 on C6 equatorial; N11 on C10 equatorial, 14.9
4: O1-C2-C3-C4 -169°; C2-C3-C4-O5 47°; C3-C4-O5-H19 60°; C3-C4-C6-C7 -88°; C9-C10-N11-O12 116°; C4 on C6 equatorial; N11 on C10 equatorial, 27.1